# Calculated bond dissociation enthalpies (gas phase, 298.15 K, some bonds left out, from a machine-learned potential, ±0.6 kcal/mol)

## CS(=O)(=O)c1cccc2cc(Br)[nH]c12

bond	radicals formed	bond dissociation enthalpy (kcal/mol)
C-H	CS(=O)(=O)c1cccc2[c]c(Br)[nH]c12 + hydrogen atom, [H]	121.3
C-H	CS(=O)(=O)c1[c]ccc2cc(Br)[nH]c12 + hydrogen atom, [H]	114.8
C-H	CS(=O)(=O)c1c[c]cc2cc(Br)[nH]c12 + hydrogen atom, [H]	113.7
C-H	CS(=O)(=O)c1cc[c]c2cc(Br)[nH]c12 + hydrogen atom, [H]	113.4
C-H	[CH2]S(=O)(=O)c1cccc2cc(Br)[nH]c12 + hydrogen atom, [H]	104.1
N-H	CS(=O)(=O)c1cccc2c1[N]C(Br)=C2 + hydrogen atom, [H]	95.9
C-S	C[S](=O)=O + Brc1cc2ccc[c]c2[nH]1	87.8
C-Br	CS(=O)(=O)c1cccc2c[c][nH]c12 + bromine atom, [Br]	86.5
C-S	methyl radical, [CH3] + O=[S](=O)c1cccc2cc(Br)[nH]c12	72.4

## CC(C)c1cccc(C(=O)NCBr)c1

bond	radicals formed	bond dissociation enthalpy (kcal/mol)
C-H	CC(C)c1[c]c(C(=O)NCBr)ccc1 + hydrogen atom, [H]	114.3
C-H	CC(C)c1c[c]cc(C(=O)NCBr)c1 + hydrogen atom, [H]	112.8
C-H	CC(C)c1[c]ccc(C(=O)NCBr)c1 + hydrogen atom, [H]	112.8
C-H	CC(C)c1cc[c]c(C(=O)NCBr)c1 + hydrogen atom, [H]	111.1
N-H	CC(C)c1cccc(C(=O)[N]CBr)c1 + hydrogen atom, [H]	107.1
C-C	CC(C)c1c[c]ccc1 + O=[C]NCBr	103.0
C-C	isopropyl radical, C[CH]C + O=C(NCBr)c1c[c]ccc1	101.8
C-H	[CH2]C(C)c1cccc(C(=O)NCBr)c1 + hydrogen atom, [H]	101.8
C-N	CC(C)c1cccc([C]=O)c1 + [NH]CBr	96.2
C-H	CC(C)c1cccc(C(=O)N[CH]Br)c1 + hydrogen atom, [H]	95.6
C-N	CC(C)c1cccc(C([NH])=O)c1 + [CH2]Br	94.6
C-H	C[C](C)c1cccc(C(=O)NCBr)c1 + hydrogen atom, [H]	86.9
C-C	methyl radical, [CH3] + C[CH]c1cccc(C(=O)NCBr)c1	76.8
C-Br	[CH2]NC(=O)c1cccc(C(C)C)c1 + bromine atom, [Br]	64.2

## CC(=O)Nc1nccc(C(C)(C)C)n1

bond	radicals formed	bond dissociation enthalpy (kcal/mol)
C-H	CC(=O)Nc1nc[c]c(C(C)(C)C)n1 + hydrogen atom, [H]	114.7
C-N	CC([NH])=O + CC(C)(C)c1ccn[c]n1	112.6
C-H	CC(=O)Nc1n[c]cc(C(C)(C)C)n1 + hydrogen atom, [H]	106.8
N-H	CC(=O)[N]c1nccc(C(C)(C)C)n1 + hydrogen atom, [H]	106.6
C-H	[CH2]C(C)(C)c1ccnc(NC(C)=O)n1 + hydrogen atom, [H]	102.8
C-H	[CH2]C(=O)Nc1nccc(C(C)(C)C)n1 + hydrogen atom, [H]	98.1
C-C	CC(=O)Nc1n[c]ccn1 + tert-butyl radical, C[C](C)C	97.2
C-N	acetyl radical, C[C]=O + CC(C)(C)c1ccnc([NH])n1	92.2
C-C	methyl radical, [CH3] + CC(C)(C)c1ccnc(N[C]=O)n1	88.3
C-C	C[C](C)c1ccnc(NC(C)=O)n1 + methyl radical, [CH3]	76.2

## CCOB(O)n1nnc(N=CC2CC2[N+](=O)[O-])n1

bond	radicals formed	bond dissociation enthalpy (kcal/mol)
B-O	CCO[B]n1nnc(N=CC2CC2[N+](=O)[O-])n1 + hydroxyl radical, [OH]	151.5
B-O	CC[O] + O=[N+]([O-])C1CC1C=Nc1nnn([B]O)n1	139.2
B-N	CCO[B]O + O=[N+]([O-])C1CC1C=NC1=N[N]N=N1	126.8
O-H	CCOB([O])n1nnc(N=CC2CC2[N+](=O)[O-])n1 + hydrogen atom, [H]	121.7
C-H	CCOB(O)n1nnc(N=CC2[CH]C2[N+](=O)[O-])n1 + hydrogen atom, [H]	111.9
C-H	CCOB(O)n1nnc(N=CC2C[C]2[N+](=O)[O-])n1 + hydrogen atom, [H]	111.2
C-C	[CH]=Nc1nnn(B(O)OCC)n1 + O=[N+]([O-])C1[CH]C1	106.3
C-H	[CH2]COB(O)n1nnc(N=CC2CC2[N+](=O)[O-])n1 + hydrogen atom, [H]	102.8
C-N	CCOB(O)n1n[c]nn1 + [N]=CC1CC1[N+](=O)[O-]	101.4
C-H	CCOB(O)n1nnc(N=[C]C2CC2[N+](=O)[O-])n1 + hydrogen atom, [H]	101.0
C-H	C[CH]OB(O)n1nnc(N=CC2CC2[N+](=O)[O-])n1 + hydrogen atom, [H]	98.7
C-H	CCOB(O)n1nnc(N=C[C]2CC2[N+](=O)[O-])n1 + hydrogen atom, [H]	97.9
C-O	ethyl radical, [CH2]C + [O]B(O)n1nnc(N=CC2CC2[N+](=O)[O-])n1	97.6